Isomers of C14H17N5O2 (computed, gas phase, 298.15 K, machine-learned potential, ±0.9 kcal/mol)

| isomer | ΔH relative to the lowest isomer listed (kcal/mol) |
| --- | --- |
| O=C(Nc1cccc2n[nH]cc12)N[C@H]1N[C@@H]2CCC[C@@H]2O1 | 0.0 |
| O[C@H](c1nnc2ccncc2n1)N1CC[C@@H]2OCC[C@@H]2C1 | 46.8 |
| O/N=C/[C@H]1CC[C@@H](Oc2ccc3cnnnc3c2)CCN1 | 92.1 |
| C=CC[C@](C)(CNO)c1c(/C=N/O)cnc2ncncc12 | 103.4 |